## Computed geometry and vibrations (isolated molecules, Å, at the energy minimum)

### CP(C)c1nncnc1Sc1sc(CCO)nc1/C=N\O, C11H14N5O2PS2

35
CP(C)c1nncnc1Sc1sc(CCO)nc1/C=N\O C11H14N5O2PS2
C -3.4968 2.3106 4.0357
P -1.9783 2.2995 3.0211
C -0.8721 1.3073 4.1073
C -2.4090 0.9806 1.8155
N -3.5593 0.3310 1.9371
N -3.8848 -0.6249 1.0540
C -3.0178 -0.8909 0.0934
N -1.8427 -0.2790 -0.1264
C -1.5498 0.6721 0.7301
S -0.0577 1.6069 0.5446
C 0.6928 0.7300 -0.7595
S 0.4815 1.1737 -2.4054
C 1.4780 -0.1382 -2.8912
C 1.7829 -0.4229 -4.3292
C 2.9022 -1.4425 -4.4864
O 4.1307 -0.9691 -3.9767
N 1.9386 -0.8514 -1.8964
C 1.5008 -0.3800 -0.6771
C 1.8724 -1.0345 0.5687
N 2.5452 -2.1180 0.7517
O 3.0011 -2.7913 -0.3508
H -4.3179 2.7399 3.4658
H -3.3059 2.9456 4.9006
H -3.7782 1.3112 4.3598
H 0.0426 1.0520 3.5749
H -1.3605 0.3975 4.4547
H -0.6009 1.9203 4.9663
H -3.2937 -1.6810 -0.5903
H 2.0665 0.5053 -4.8265
H 0.8784 -0.7931 -4.8177
H 3.0602 -1.6281 -5.5464
H 2.6170 -2.3864 -4.0173
H 4.0705 -0.9834 -3.0184
H 1.5416 -0.5653 1.4850
H 2.7225 -2.3037 -1.1506

Frequencies (harmonic, cm-1): 14, 19, 21, 41, 44, 75, 87, 91, 104, 128, 142, 145, 179, 184, 191, 202, 222, 244, 262, 289, 309, 330, 358, 378, 398, 404, 424, 449, 473, 485, 529, 536, 553, 569, 649, 674, 690, 695, 736, 739, 747, 797, 816, 835, 868, 879, 884, 889, 922, 928, 962, 968, 973, 1002, 1009, 1057, 1085, 1102, 1109, 1134, 1170, 1220, 1223, 1257, 1287, 1317, 1334, 1345, 1362, 1385, 1402, 1404, 1423, 1459, 1463, 1464, 1474, 1475, 1479, 1506, 1509, 1517, 1557, 1571, 1630, 3034, 3042, 3044, 3044, 3094, 3116, 3126, 3132, 3135, 3148, 3192, 3208, 3482, 3826
Zero-point energy: 6.936 eV
Entropy at 298.15 K (vibrations below 60 cm^-1 counted as 60): 655.7 J/(mol K)
Rotational constants (GHz): 0.497, 0.126, 0.119

### CP(C)c1nnn[nH]1, C3H7N4P

15
CP(C)c1nnn[nH]1 C3H7N4P
C -0.7240 -0.1993 1.8174
P 0.5814 -0.7189 0.6397
C -0.3810 -1.8853 -0.3972
C 0.5022 0.7252 -0.4746
N -0.5545 1.2661 -1.0523
N -0.0961 2.3150 -1.7842
N 1.1850 2.4315 -1.6743
N 1.5734 1.4426 -0.8574
H -0.9417 -1.0383 2.4776
H -0.3620 0.6275 2.4255
H -1.6298 0.1036 1.2954
H -1.3146 -1.4370 -0.7321
H -0.5904 -2.7766 0.1935
H 0.2101 -2.1806 -1.2619
H 2.5418 1.3246 -0.6151

Frequencies (harmonic, cm-1): 27, 119, 158, 200, 208, 255, 313, 338, 459, 617, 693, 729, 733, 739, 839, 900, 926, 981, 996, 1065, 1070, 1088, 1241, 1302, 1320, 1335, 1392, 1463, 1470, 1475, 1484, 1513, 3039, 3041, 3132, 3133, 3141, 3141, 3660
Zero-point energy: 3.083 eV
Entropy at 298.15 K (vibrations below 60 cm^-1 counted as 60): 381.1 J/(mol K)
Rotational constants (GHz): 3.758, 1.128, 1.121

### CP(C)c1nnnn1C(=O)Nc1ccccc1, C10H12N5OP

29
CP(C)c1nnnn1C(=O)Nc1ccccc1 C10H12N5OP
C -0.5787 3.7874 3.1911
P -0.1949 2.0827 2.6421
C -1.8720 1.3397 2.7357
C -0.1249 2.4422 0.8507
N -0.1367 3.6465 0.3092
N 0.0444 3.4786 -1.0312
N 0.1658 2.2390 -1.3251
N 0.0666 1.5540 -0.1594
C 0.1971 0.1285 -0.0970
O 0.0475 -0.4348 0.9598
N 0.4873 -0.3932 -1.3029
C 0.6698 -1.7536 -1.6238
C 0.6405 -2.7744 -0.6760
C 0.8373 -4.0869 -1.0946
C 1.0620 -4.3901 -2.4310
C 1.0902 -3.3626 -3.3683
C 0.8947 -2.0498 -2.9686
H -1.4296 4.2165 2.6662
H -0.7880 3.7439 4.2600
H 0.2883 4.4250 3.0349
H -2.6186 1.9544 2.2346
H -2.1318 1.2565 3.7909
H -1.8528 0.3422 2.3054
H 0.5550 0.2745 -2.0568
H 0.4699 -2.5453 0.3618
H 0.8154 -4.8775 -0.3583
H 1.2149 -5.4135 -2.7401
H 1.2648 -3.5802 -4.4121
H 0.9167 -1.2497 -3.6973

Frequencies (harmonic, cm-1): 24, 37, 60, 70, 86, 142, 163, 170, 184, 209, 219, 232, 258, 266, 322, 353, 402, 412, 433, 512, 536, 612, 626, 640, 689, 696, 703, 728, 731, 758, 767, 838, 843, 847, 891, 897, 923, 931, 978, 987, 996, 1007, 1017, 1051, 1072, 1104, 1117, 1175, 1192, 1203, 1253, 1270, 1316, 1328, 1336, 1344, 1362, 1401, 1452, 1462, 1466, 1473, 1485, 1487, 1537, 1591, 1649, 1656, 1804, 3040, 3043, 3125, 3132, 3147, 3158, 3174, 3191, 3201, 3214, 3254, 3575
Zero-point energy: 6.015 eV
Entropy at 298.15 K (vibrations below 60 cm^-1 counted as 60): 535.9 J/(mol K)
Rotational constants (GHz): 1.053, 0.212, 0.181